## Enthalpies of isomers, calculated (isolated molecules, 298.15 K)

### C16H18N2O2S (±1.3 kJ/mol)

isomer	enthalpy above the lowest of these (kJ/mol)
ON[C@H]1CS[C@@H](O)N(/C=C/c2cccc3ccccc23)C1	0
ON[C@H]1CS[C@H](O)N(/C=C\c2cccc3ccccc23)C1	8
ON[C@H]1CS[C@H](O)N(/C=C/c2cccc3ccccc23)C1	10
ON[C@H]1CS[C@@H](O)N(/C=C\c2cccc3ccccc23)C1	10

### C9H8F2O3S (±3 kJ/mol)

isomer	enthalpy above the lowest of these (kJ/mol)
O=C(Cc1cccs1)OC(=O)CC(F)F	0
COC(=O)[C@]1(F)CSCc2c1coc2F	121

### C8H10O2 (±1.9 kJ/mol)

isomer	enthalpy above the lowest of these (kJ/mol)
CCC(=O)Cc1ccco1	0
CO/C(C)=C/c1ccco1	76
C=CCC(=O)/C=C/CC=O	92
C#CCC(=O)OCCC=C	154
C=C(C)C1=C[C@H]1OC(C)=O	162
COC(=O)C1=C[C@H]1C1CC1	258

### C8H13NO4 (±1 kJ/mol)

isomer	enthalpy above the lowest of these (kJ/mol)
C=C[C@H](OC/C=C\COC)[N+](=O)[O-]	0
C=C[C@H](OC/C=C/COC)[N+](=O)[O-]	2

### C13H19NS (±3 kJ/mol)

isomer	enthalpy above the lowest of these (kJ/mol)
c1ccc(CCC[C@H]2CCCSC2)nc1	0
C=C[C@H](C[C@@H](C=C)N(C)C)c1cccs1	203

### C5H7BN2O2 (±1.9 kJ/mol)

isomer	enthalpy above the lowest of these (kJ/mol)
Nc1cc(B(O)O)ccn1	0
Cc1nccc(B(O)O)n1	3
Cc1ccnnc1B(O)O	100

### C8H8BrN3O3 (±3 kJ/mol)

isomer	enthalpy above the lowest of these (kJ/mol)
O=C(O)[C@]1(O)c2ncnnc2CC[C@H]1Br	0
O=C[C@H]1C[C@H](Br)O[C@@H]1C(=O)c1nc[nH]n1	66

### C6H11NS (±0.8 kJ/mol)

isomer	enthalpy above the lowest of these (kJ/mol)
S[C@H]1N[C@@H]1C1CCC1	0
S[C@H]1N[C@H]1C1CCC1	8